Proton affinities, computed (gas phase, 298.15 K, machine-learned potential, ±2 kJ/mol):

CC(C)(C)C1CN(S)CCO1

ion formed	atom	proton affinity (kJ/mol)
CC(C)(C)C1C[NH+](S)CCO1	N	898
CC(C)(C)C1CN(S)CC[OH+]1	O	830
CC(C)(C)C1CN([SH2+])CCO1	S	795

O=C(O)C1CC([N+](=O)[O-])C(=O)O1

ion formed	atom	proton affinity (kJ/mol)
O=C(O)C1CC([N+](=O)[O-])C(=[OH+])O1	O	799
O=C1OC(C(O)=[OH+])CC1[N+](=O)[O-]	O	789
O=C(O)C1CC([N+](=O)[O-])C(=O)[OH+]1	O	725

CC(CCC(C)(C)C)C(=O)N=[N+]=[N-]

ion formed	atom	proton affinity (kJ/mol)
CC(CCC(C)(C)C)C(=[OH+])N=[N+]=[N-]	O	836

CN(C)c1cccc2ccc(N)cc12

ion formed	atom	proton affinity (kJ/mol)
C[NH+](C)c1cccc2ccc(N)cc12	N	962
CN(C)c1cccc2ccc([NH3+])cc12	N	901

CC(=O)Nc1ccc(Br)cc1

ion formed	atom	proton affinity (kJ/mol)
CC(=[OH+])Nc1ccc(Br)cc1	O	885

CC(=O)C1CN(C(=O)O)CCO1

ion formed	atom	proton affinity (kJ/mol)
CC(=O)C1CN(C(O)=[OH+])CCO1	O	896
CC(=O)C1CN(C(=O)O)CC[OH+]1	O	832